## Geometry (computed, isolated molecules, Å, at the energy minimum)

42
C12H18BN5O5S
O 2.476 1.522 -3.705
C -1.158 -1.625 0.981
C 1.929 1.586 -2.465
O -1.551 0.725 2.366
N 0.235 1.693 1.319
N 0.091 1.285 -0.973
C -0.149 2.907 1.888
H -0.260 -3.588 0.526
C 2.713 2.066 -1.425
H -0.004 -2.335 -0.706
N -0.074 -0.653 1.271
H -2.048 -1.438 -1.866
C 0.617 1.215 -2.192
C -1.773 -4.030 -1.720
H -1.505 -2.061 1.917
C 2.175 2.127 -0.146
C -0.550 0.576 1.707
H 2.426 -2.598 1.852
C -0.722 -2.742 0.028
C -2.570 -1.865 -0.991
H 2.092 0.653 2.147
H -1.134 -3.586 -2.502
H -2.131 0.043 -0.069
H -2.735 -4.281 -2.165
B 1.255 -1.095 1.647
H 2.371 3.656 1.577
C -2.353 -0.977 0.233
O 2.250 -0.295 2.118
H -0.711 2.840 2.810
H -3.618 -1.996 -1.253
C 0.852 1.700 0.029
H -0.033 0.856 -2.983
H -0.081 5.839 1.578
H -1.303 -4.950 -1.376
N 0.173 4.007 1.332
O 1.527 -2.431 1.564
H 3.726 2.390 -1.614
O -0.268 5.079 2.133
N -1.968 -3.130 -0.608
S 3.199 2.676 1.186
H 1.823 1.189 -4.326
H -3.229 -0.956 0.876

Structure: CN1CC[C@H](N(B(O)O)C(=O)N(/C=N/O)c2ncc(O)cc2S)C1

40
C13H22N4Si
H 0.937 -3.834 0.024
C 4.922 2.174 -1.048
H 1.229 -1.154 2.442
C -1.695 0.649 0.885
H -1.151 1.251 1.612
H 1.736 -2.320 -0.416
H -2.752 -2.345 1.509
C -3.557 2.140 0.488
N 1.215 0.341 -1.033
Si -0.413 -1.914 0.758
H -3.556 -0.132 -0.814
C 4.649 0.955 -1.653
H -4.059 2.728 -0.279
H -0.397 -1.178 3.126
H 0.494 -2.686 2.924
H -1.645 -1.253 -1.711
C 0.293 -1.714 2.472
C 3.889 2.830 -0.386
N 0.550 0.500 0.008
H -2.510 -2.911 -0.145
H -2.407 0.002 1.428
H 4.057 3.787 0.088
H 5.913 2.600 -1.105
H 5.426 0.417 -2.180
H -4.281 1.420 0.902
H 0.381 -2.903 -1.369
C -2.043 -2.828 0.837
C 2.639 2.237 -0.345
H -3.244 2.812 1.286
C 2.480 1.008 -0.985
C -0.744 -0.182 0.018
H -1.874 -3.841 1.208
C -2.746 0.544 -1.140
N -2.402 1.480 -0.079
C -1.453 -0.240 -1.360
C 0.772 -2.823 -0.353
H -3.084 1.074 -2.029
H -0.814 0.242 -2.097
H 1.798 2.692 0.155
N 3.445 0.377 -1.643

Structure: CN1CC[C@](/N=N/c2ccccn2)([Si](C)(C)C)C1